# Heats of reaction (calculated, gas phase, 298.15 K, from a machine-learned potential, ±0.6 kcal/mol)

reaction: type | heat of reaction (kcal/mol) | Gibbs energy of reaction (kcal/mol)
CCCC(=O)CC1CC1 + NO = CCCC(CC1CC1)=NO + O: oxime formation | -10.2 | -8.5
CCCC(=O)CC1CC1 + [H][H] = CCCCC(=O)CCC: opening of the three-membered ring with hydrogen | -36.8 | -28.9
CCCC(=O)CC1CC1 + ClCl = CCCC(=O)C(Cl)C1CC1 + Cl: chlorination of a saturated carbon | -29.0 | -28.3
CCCC(=O)CC1CC1 + CO = CCCC(O)(CC1CC1)OC: addition of methanol to the carbonyl group | -9.4 | 4.2